# Calculated bond strengths (isolated molecules, 298.15 K, some bonds left out, from a machine-learned potential, ±0.02 eV)

## C#CC1CN(F)CCO1

bond: radicals formed | bond dissociation enthalpy (eV)
C-H: [C]#CC1CN(F)CCO1 + hydrogen atom ([H]) | 5.779
C-C: [C]#C + FN1C[CH]OCC1 | 5.180
C-H: C#CC1CN(F)C[CH]O1 + hydrogen atom ([H]) | 4.227
C-H: C#C[C]1CN(F)CCO1 + hydrogen atom ([H]) | 3.753
F-N: C#CC1C[N]CCO1 + fluorine atom ([F]) | 3.053

## C#CC1CN(OC(C)=O)CCO1

C-H: [C]#CC1CN(OC(C)=O)CCO1 + hydrogen atom ([H]) | 5.760
C-C: [C]#C + CC(=O)ON1C[CH]OCC1 | 5.181
C-H: C#CC1CN(OC(C)=O)C[CH]O1 + hydrogen atom ([H]) | 4.243
C-H: C#CC1CN(OC([CH2])=O)CCO1 + hydrogen atom ([H]) | 4.239
C-H: C#CC1[CH]N(OC(C)=O)CCO1 + hydrogen atom ([H]) | 4.186
C-H: C#CC1CN(OC(C)=O)[CH]CO1 + hydrogen atom ([H]) | 4.158
C-C: C#CC1CN(O[C]=O)CCO1 + methyl radical ([CH3]) | 3.984
C-H: C#C[C]1CN(OC(C)=O)CCO1 + hydrogen atom ([H]) | 3.725
C-O: C#CC1CN([O])CCO1 + acetyl radical (C[C]=O) | 2.870
N-O: C#CC1C[N]CCO1 + CC([O])=O | 2.316